Effects of one substituent, calculated (gas phase, 298.15 K, ±0.5 kcal/mol)

Bond dissociation enthalpy

substituent      molecule         product                     bond dissociation enthalpy (kcal/mol)
tert-butyl       CSCCCC(C)(C)C    [CH2]SC + [CH2]CC(C)(C)C    80.9
methylsulfonyl   CSCCCS(C)(=O)=O  [CH2]SC + [CH2]CS(C)(=O)=O  81.6
vinyl            C=CCCCSC         [CH2]CC=C + [CH2]SC         81.8
propargyl        C#CCCCCSC        C#CCC[CH2] + [CH2]SC        82.0
trifluoromethyl  CSCCCC(F)(F)F    [CH2]SC + [CH2]CC(F)(F)F    82.7

substituent     molecule                product                          bond dissociation enthalpy (kcal/mol)
vinyl           C=CCC(C)(C)Br           C=C[CH]C(C)(C)Br + [H]           85.4
methoxy         COCC(C)(C)Br            CO[CH]C(C)(C)Br + [H]            91.9
acetoxy         CC(=O)OCC(C)(C)Br       CC(=O)O[CH]C(C)(C)Br + [H]       95.1
nitro           CC(C)(Br)C[N+](=O)[O-]  CC(C)(Br)[CH][N+](=O)[O-] + [H]  98.5
methylsulfonyl  CC(C)(Br)CS(C)(=O)=O    CC(C)(Br)[CH]S(C)(=O)=O + [H]    98.6

Deprotonation enthalpy

substituent     molecule                   product                        deprotonation enthalpy (kcal/mol)
chloromethyl    O=C(CCF)OC(=O)CCCl         O=C([CH-]CF)OC(=O)CCCl         338.6
methylsulfonyl  CS(=O)(=O)CC(=O)OC(=O)CCF  CS(=O)(=O)CC(=O)OC(=O)[CH-]CF  338.6
benzyl          O=C(CCF)OC(=O)CCc1ccccc1   O=C([CH-]CF)OC(=O)CCc1ccccc1   341.3
methyl          CCC(=O)OC(=O)CCF           CCC(=O)OC(=O)[CH-]CF           343.8
aminomethyl     NCCC(=O)OC(=O)CCF          NCCC(=O)OC(=O)[CH-]CF          343.9